Computed reaction energies (isolated molecules, 298.15 K, machine-learned potential, ±3 kJ/mol):

reaction,type,reaction enthalpy (kJ/mol),Gibbs energy of reaction (kJ/mol)
CC(C)CC=CCS(C)(=O)=O + C = CC=CCC(C)C + CS(C)(=O)=O,exchange of groups with methane,17.0,7.1
CC(C)CC=CC[N+](=O)[O-] + BrBr = CC(C)CC(Br)C(Br)C[N+](=O)[O-],addition of bromine to the C=C bond,-114.7,-62.0
CC=CCC(=O)OO + C = C=CCC(=O)OO + CC,exchange of groups with methane,23.0,20.1
CC=CCC=[N+]=[N-] + C = C=CC + CCC=[N+]=[N-],exchange of groups with methane,20.7,14.0